Enthalpies of isomers (computed, isolated molecules, 298.15 K)

C8H14O3S (±0.01 eV):

isomer,enthalpy above the lowest of these (eV)
C=C[C@H](OC/C=C/C)S(C)(=O)=O,0.000
C=C[C@H](OC/C=C\C)S(C)(=O)=O,0.036

C12H13ClO2S (±0.03 eV):

isomer,enthalpy above the lowest of these (eV)
C=CO[C@H](/C=C/c1ccc(Cl)cc1)[S@@](C)=O,0.000
C=C(CO/C=C\c1ccc(Cl)cc1)[S@](C)=O,0.008
C=CO[C@H](/C=C/[S@](C)=O)c1ccc(Cl)cc1,0.079

C10H11NO4S (±0.03 eV):

isomer,enthalpy above the lowest of these (eV)
CC(=O)NCC(=O)OC(=O)Cc1cccs1,0.000
C[S@](=O)CC(=O)OC(=O)Cc1ccncc1,1.180
CS(=O)(=O)/C(O)=C/C(=O)Cc1ccncc1,1.619
CS[C@H](Cc1ccc([N+](=O)[O-])cc1)C(=O)O,2.731
CSC[C@H](C(=O)O)c1ccc([N+](=O)[O-])cc1,2.790
O=C(CCO)SCc1ccc([N+](=O)[O-])cc1,3.249
C[S@](=O)CC(=O)O/N=C/Oc1ccccc1,3.334
COc1ccc(CC(=O)SC[N+](=O)[O-])cc1,3.781
C[S@](=O)CC(=O)Cc1ccc([N+](=O)[O-])cc1,4.047
COCOC(=S)Cc1ccc([N+](=O)[O-])cc1,4.170
C=CS(=O)(=O)CCc1ccc([N+](=O)[O-])cc1,4.296
COc1ccc(COC(=S)C[N+](=O)[O-])cc1,4.389

C12H11F5N2O4 (±0.014 eV):

isomer,enthalpy above the lowest of these (eV)
O=C(N[C@H]1CC[C@@H](C(F)(F)F)C1)c1oc([N+](=O)[O-])cc1C(F)F,0.000
O=C(N[C@H]1CC[C@H](C(F)(F)F)C1)c1oc([N+](=O)[O-])cc1C(F)F,0.013